## Conformers (calculated, gas phase, atoms numbered as in the SMILES, hydrogens last, machine-learned potential, ±0.4 kJ/mol)

### O=S(=O)(c1ccncc1)[C@H]1C[C@H]2CCCCC[C@@H]2N1

conformer: shape | relative energy (kJ/mol)
- 1: O1-S2-C4-C5 19°; O1-S2-C10-C11 67° | 0.0
- 2: O1-S2-C4-C5 -14°; O1-S2-C10-C11 52° | 0.2
- 3: O1-S2-C4-C5 148°; O1-S2-C10-C11 -176° | 0.3
- 4: O1-S2-C4-C5 -148°; O1-S2-C10-C11 -172° | 0.4
- 5: O1-S2-C4-C5 155°; O1-S2-C10-C11 55° | 1.1

### O=S(=O)(c1ccncc1)[C@H]1C[C@@H]2CCCCC[C@H]2N1

- 1: O1-S2-C4-C5 -151°; O1-S2-C10-C11 -171° | 0.0
- 2: O1-S2-C4-C5 -150°; O1-S2-C10-C11 -171° | 1.2
- 3: O1-S2-C4-C5 20°; O1-S2-C10-C11 72° | 1.8
- 4: O1-S2-C4-C5 -162°; O1-S2-C10-C11 -37° | 4.4
- 5: O1-S2-C4-C5 -159°; O1-S2-C10-C11 -159° | 6.7

### O=S(=O)(c1ccncc1)[C@H]1C[C@@H]2CCCCC[C@@H]2N1

- 1: O1-S2-C4-C5 -32°; O1-S2-C10-C11 -170° | 0.0
- 2: O1-S2-C4-C5 -23°; O1-S2-C10-C11 70° | 2.1
- 3: O1-S2-C4-C5 -164°; O1-S2-C10-C11 -38° | 8.6
- 4: O1-S2-C4-C5 -161°; O1-S2-C10-C11 68° | 13.1